**Calculated conformers (gas phase, atoms numbered as in the SMILES, hydrogens last, from a machine-learned potential, ±0.4 kJ/mol)**

**CC(=O)[C@@H]1COC(=O)[C@@H]1C(F)F**

| conformer | shape | relative energy (kJ/mol) |
| --- | --- | --- |
| 1 | C1-C2-C4-C5 -92°; C7-C9-C10-F11 -158° | 0.00 |
| 2 | C1-C2-C4-C5 -166°; C7-C9-C10-F11 178° | 0.91 |
| 3 | C1-C2-C4-C5 -155°; C7-C9-C10-F11 -70° | 2.61 |
| 4 | C1-C2-C4-C5 -157°; C7-C9-C10-F11 174° | 6.31 |
| 5 | C1-C2-C4-C5 -40°; C7-C9-C10-F11 54° | 7.92 |

**CC(=O)[C@@H]1COC(=O)[C@@H]1C1CCC1**

| conformer | shape | relative energy (kJ/mol) |
| --- | --- | --- |
| 1 | C1-C2-C4-C5 -161°; C7-C9-C10-C11 60° | 0.00 |
| 2 | C1-C2-C4-C5 43°; C7-C9-C10-C11 71° | 4.54 |
| 3 | C1-C2-C4-C5 -150°; C7-C9-C10-C11 163° | 5.94 |
| 4 | C1-C2-C4-C5 43°; C7-C9-C10-C11 76° | 8.22 |
| 5 | C1-C2-C4-C5 -162°; C7-C9-C10-C11 179° | 10.61 |